# Enthalpies of isomers (calculated, gas phase, 298.15 K)

## C17H22F3NOS (±0.014 eV)

{"isomer": "C[C@@H](c1ccccc1)[C@@]12CC[C@@H](OC(F)(F)F)C[C@@H]1SCNC2", "delta_h_relative_to_the_lowest_isomer_listed_ev": 0.000}
{"isomer": "C[C@@H](c1ccccc1)[C@@]12CC[C@H](OC(F)(F)F)C[C@@H]1SCNC2", "delta_h_relative_to_the_lowest_isomer_listed_ev": 0.009}
{"isomer": "C[C@@H](c1ccccc1)[C@@]12CC[C@H](OC(F)(F)F)C[C@H]1SCNC2", "delta_h_relative_to_the_lowest_isomer_listed_ev": 0.148}
{"isomer": "C[C@@H](c1ccccc1)[C@@]12CC[C@@H](OC(F)(F)F)C[C@H]1SCNC2", "delta_h_relative_to_the_lowest_isomer_listed_ev": 0.153}

## C12H12F2O (±0.011 eV)

{"isomer": "C=CO[C@@H](/C=C/c1ccc(F)cc1)CF", "delta_h_relative_to_the_lowest_isomer_listed_ev": 0.000}
{"isomer": "C=CO[C@@H](/C=C\\c1ccc(F)cc1)CF", "delta_h_relative_to_the_lowest_isomer_listed_ev": 0.098}

## C5H10N2OS (±0.018 eV)

{"isomer": "NCN1C[C@@H](S)CC1=O", "delta_h_relative_to_the_lowest_isomer_listed_ev": 0.000}
{"isomer": "CSN1C[C@@H](N)CC1=O", "delta_h_relative_to_the_lowest_isomer_listed_ev": 0.380}
{"isomer": "C=CCNC(=O)NCS", "delta_h_relative_to_the_lowest_isomer_listed_ev": 0.393}
{"isomer": "NC[C@@H]1CC(=O)N(S)C1", "delta_h_relative_to_the_lowest_isomer_listed_ev": 0.512}
{"isomer": "COCC[C@@](N)(S)C#N", "delta_h_relative_to_the_lowest_isomer_listed_ev": 1.285}

## C3H4F2S (±0.013 eV)

{"isomer": "FC(F)[C@@H]1CS1", "delta_h_relative_to_the_lowest_isomer_listed_ev": 0.000}
{"isomer": "FC(F)CC=S", "delta_h_relative_to_the_lowest_isomer_listed_ev": 0.100}
{"isomer": "FCCC(F)=S", "delta_h_relative_to_the_lowest_isomer_listed_ev": 0.106}

## C14H17FN6O (±0.014 eV)

{"isomer": "C#C[C@@]1(F)CN[C@@H]2CCN[C@]2([C@H](C#Cn2cnnn2)CO)C1", "delta_h_relative_to_the_lowest_isomer_listed_ev": 0.000}
{"isomer": "C#C[C@@]1(F)CN[C@H]2CCN[C@@]2([C@@H](C#Cn2cnnn2)CO)C1", "delta_h_relative_to_the_lowest_isomer_listed_ev": 0.002}
{"isomer": "C#C[C@@]1(F)CN[C@@H]2CCN[C@@]2([C@@H](C#Cn2cnnn2)CO)C1", "delta_h_relative_to_the_lowest_isomer_listed_ev": 0.307}
{"isomer": "C#C[C@@]1(F)CN[C@@H]2CCN[C@@]2([C@H](C#Cn2cnnn2)CO)C1", "delta_h_relative_to_the_lowest_isomer_listed_ev": 0.411}

## C7H12O2 (±0.008 eV)

{"isomer": "CO/C=C/C=C/COC", "delta_h_relative_to_the_lowest_isomer_listed_ev": 0.000}
{"isomer": "CO/C=C/C=C\\COC", "delta_h_relative_to_the_lowest_isomer_listed_ev": 0.055}
{"isomer": "CO/C=C\\C=C\\COC", "delta_h_relative_to_the_lowest_isomer_listed_ev": 0.062}
{"isomer": "CO/C=C\\C=C/COC", "delta_h_relative_to_the_lowest_isomer_listed_ev": 0.122}

## C16H25N3O3 (±0.014 eV)

{"isomer": "CCCO[C@@]1(C#N)CCC[C@@H](CCO)[C@@H]1COc1cnc[nH]1", "delta_h_relative_to_the_lowest_isomer_listed_ev": 0.000}
{"isomer": "CCCO[C@@]1(C#N)CCC[C@H](CCO)[C@H]1COc1cnc[nH]1", "delta_h_relative_to_the_lowest_isomer_listed_ev": 0.042}
{"isomer": "CCCO[C@@]1(C#N)CCC[C@@H](CCO)[C@H]1COc1cnc[nH]1", "delta_h_relative_to_the_lowest_isomer_listed_ev": 0.048}
{"isomer": "CCCO[C@@]1(C#N)CCC[C@H](CCO)[C@@H]1COc1cnc[nH]1", "delta_h_relative_to_the_lowest_isomer_listed_ev": 0.131}

## C11H13N2OP (±0.011 eV)

{"isomer": "CP(C)/C(Cc1ccc(C#N)cc1)=N/O", "delta_h_relative_to_the_lowest_isomer_listed_ev": 0.000}
{"isomer": "CP(C)/C(Cc1ccc(C#N)cc1)=N\\O", "delta_h_relative_to_the_lowest_isomer_listed_ev": 0.041}